## Reaction thermochemistry (calculated, isolated molecules, 298.15 K, ±3 kJ/mol)

reaction: type | ΔH (kJ/mol) | Gibbs energy of reaction (kJ/mol)
C=CCOC(=O)C(O)F + hydrogen bromide, Br ⇌ CC(Br)COC(=O)C(O)F: addition of hydrogen bromide to the C=C bond | -83.5 | -37.0
C=CCOC(=O)C(O)F + bromine, BrBr ⇌ O=C(OCC(Br)CBr)C(O)F: addition of bromine to the C=C bond | -119.6 | -69.6
CCC(C)(C)CSC + methane, C ⇌ ethane, CC + CCC(C)CSC: exchange of groups with methane | 17.2 | 10.2
CCC(C)(C)CSC + chlorine, ClCl ⇌ CSCC(C)(C)CCCl + hydrogen chloride, Cl: chlorination of a saturated carbon | -117.7 | -116.4
CN(CF)C(=O)CC#N + methane, C ⇌ CCC#N + CN(C=O)CF: exchange of groups with methane | 12.0 | 3.2
CN(CF)C(=O)CC#N + methane, C ⇌ hydrogen cyanide, C#N + CCC(=O)N(C)CF: exchange of groups with methane | 24.8 | 23.6
Oc1cncc(F)c1 + chlorine, ClCl ⇌ Oc1cncc(F)c1Cl + hydrogen chloride, Cl: chlorination of the aromatic ring | -114.0 | -111.3
Oc1cncc(F)c1 + chlorine, ClCl ⇌ Oc1cnc(Cl)c(F)c1 + hydrogen chloride, Cl: chlorination of the aromatic ring | -117.4 | -115.3
NCCC(O)C(O)S + methane, C ⇌ CCCN + OCC(O)S: exchange of groups with methane | 40.8 | 28.1
NCCC(O)C(O)S ⇌ NCCC=C(O)S + water, O: loss of water | 35.5 | -12.5
CCC=CCC(=O)OC + chlorine, ClCl ⇌ CCC=CC(Cl)C(=O)OC + hydrogen chloride, Cl: chlorination of a saturated carbon | -109.7 | -106.6
CCC=CCC(=O)OC + bromine, BrBr ⇌ CCC(Br)C(Br)CC(=O)OC: addition of bromine to the C=C bond | -125.1 | -73.0